# Heats of reaction (computed, isolated molecules, 298.15 K, machine-learned potential, ±0.9 kcal/mol)

reaction: type, heat of reaction (kcal/mol), Gibbs energy of reaction (kcal/mol)
c1ccc(-c2nc3ccc(C4CC4)cc3[nH]2)cc1 + [H][H] -> CC(C)c1ccc2nc(-c3ccccc3)[nH]c2c1: opening of the three-membered ring with hydrogen, -36.7, -28.9